# Tautomers, computed (gas phase, 298.15 K, from a machine-learned potential, ±0.5 kcal/mol)

tautomer A                  tautomer B                      ΔH (A to B) (kcal/mol)  ΔG (A to B) (kcal/mol)  B at equilibrium (%)
COC1CCC1C(C)=O              C=C(O)C1CCC1OC                  11.5                    12.2                    <1
COC1CCC1C(C)=O              COC1CCC1=C(C)O                  10.6                    11.0                    <1
CC(=O)C1CCCC1C#N            C=C(O)C1CCCC1C#N                11.5                    11.8                    <1
CC(=O)C1CCCC1C#N            CC(O)=C1CCCC1C#N                9.2                     9.3                     <1
C=Cc1nc[nH]n1               C=Cc1nnc[nH]1                   6.0                     5.7                     <1
C=Cc1nc[nH]n1               CC=C1N=CN=N1                    21.6                    21.2                    <1
C=Cc1nc[nH]n1               C=Cc1ncn[nH]1                   0.3                     0.2                     42
C=CCNC(=O)c1cccc(C(N)=O)c1  C=CCN=C(O)c1cccc(C(=N)O)c1      25.2                    26.0                    <1
C=CCNC(=O)c1cccc(C(N)=O)c1  C=CCN=C(O)c1cccc(C(N)=O)c1      13.0                    13.5                    <1
C=CCNC(=O)c1cccc(C(N)=O)c1  C=CCNC(=O)c1cccc(C(=N)O)c1      11.8                    12.1                    <1
CS(=O)(=O)CC(=O)OCC=O       CS(=O)(=O)C=C(O)OC=CO           21.8                    22.1                    <1
CS(=O)(=O)CC(=O)OCC=O       CS(=O)(=O)CC(=O)OC=CO           5.2                     5.8                     <1
CS(=O)(=O)CC(=O)OCC=O       CS(=O)(=O)C=C(O)OCC=O           15.2                    15.9                    <1
CC(=O)Nc1cc(Cl)ncc1C(=O)Cl  CC(=O)N=c1cc(Cl)[nH]cc1C(=O)Cl  25.5                    25.0                    <1
CC(=O)Nc1cc(Cl)ncc1C(=O)Cl  CC(=O)N=C1C=C(Cl)N=CC1C(=O)Cl   41.4                    41.3                    <1
CC(=O)Nc1cc(Cl)ncc1C(=O)Cl  C=C(O)N=C1C=C(Cl)N=CC1C(=O)Cl   57.6                    58.1                    <1
CC(=O)Nc1cc(Cl)ncc1C(=O)Cl  C=C(O)N=c1cc(Cl)[nH]cc1C(=O)Cl  42.5                    42.7                    <1